Acidities of N=C(CCCO)OCC1CCC1, computed (isolated molecules, 298.15 K, ±0.5 kcal/mol):

| ion formed | atom | deprotonation enthalpy (kcal/mol) |
| --- | --- | --- |
| N=C(CCC[O-])OCC1CCC1 | O | 363.4 |